Calculated forces (±0.00018 hartree/bohr), one bond to hydrogen stretched or pressed. Atoms in the order of the SMILES, hydrogens last

molecule	bond	relaxed length (bohr)	length (bohr)	force on H, away from its neighbour (hartree/bohr)	energy above the relaxed shape (hartree)
O=C(/C=C\O)C[N+](=O)[O-]	C6–H14	2.052	2.461	-0.0799	0.0200
N#C[C@@H](Cc1ccco1)c1ccccc1	C13–H24	2.041	2.245	-0.0539	0.0060
C/C(=C/CC#N)c1ccc(C#N)cc1	C1–H17	2.061	1.897	0.0711	0.0053
C/N=C/CC1CC1	C6–H16	2.041	1.796	0.1299	0.0140
COC(=O)CSCC(C)C	C9–H20	2.060	2.677	-0.0871	0.0363
CO/C=C/C(=O)OC[Si](C)(C)C	C10–H22	2.062	2.683	-0.0865	0.0363